Calculated electron affinities of radicals (isolated molecules, 298.15 K, machine-learned potential, ±0.02 eV)

radical	anion	electron affinity (eV)
[O]NC1CCCSCC1	[O-]NC1CCCSCC1	0.711
[NH]CCOC(=O)NCN	[NH-]CCOC(=O)NCN	1.387
O=C([CH]F)NCC1CC1	O=C([CH-]F)NCC1CC1	1.459
[NH]CNC(=O)OCCN	[NH-]CNC(=O)OCCN	1.497
O=C(O)[CH]c1ccco1	O=C(O)[CH-]c1ccco1	1.860
CS(=O)(=O)c1cccc(NC(=O)[CH]CN)c1	CS(=O)(=O)c1cccc(NC(=O)[CH-]CN)c1	2.260
[CH2]S(=O)(=O)c1cccc(NC(=O)CCN)c1	[CH2-]S(=O)(=O)c1cccc(NC(=O)CCN)c1	2.388
NC(=O)C1CCC[C](S(=O)(=O)Nc2cccnn2)SC1	NC(=O)C1CCC[C-](S(=O)(=O)Nc2cccnn2)SC1	2.541
NCCOC(=O)[N]CN	NCCOC(=O)[N-]CN	2.917
O=C(CF)[N]CC1CC1	O=C(CF)[N-]CC1CC1	3.024
CS(=O)(=O)c1cccc([N]C(=O)CCN)c1	CS(=O)(=O)c1cccc([N-]C(=O)CCN)c1	3.308
[NH]C(=O)C1CCCC(S(=O)(=O)Nc2cccnn2)SC1	[NH-]C(=O)C1CCCC(S(=O)(=O)Nc2cccnn2)SC1	3.338
O=C([N]CC(F)(F)F)OCF	O=C([N-]CC(F)(F)F)OCF	3.580
[O]C(=O)Cc1ccco1	O=C([O-])Cc1ccco1	3.613
NC(=O)C1CCCC(S(=O)(=O)[N]c2cccnn2)SC1	NC(=O)C1CCCC(S(=O)(=O)[N-]c2cccnn2)SC1	3.962